Distorted molecules, calculated positions (bohr), relaxed positions (bohr), forces (hartree/bohr, ±0.00018) and work on the way back, half of force times distance (hartree). Atoms in the order of the SMILES, hydrogens last

**[C-]#[N+]CC(F)F**

{"atoms": ["C", "N", "C", "C", "F", "F", "H", "H", "H"],
 "positions": [[-1.103, 0.788, 4.722], [-0.545, 1.096, 2.567], [0.3, 1.133, -0.069], [0.069, -1.353, -1.083], [-2.439, -1.725, -1.52], [1.136, -1.044, -3.502], [-0.678, 2.493, -0.837], [2.522, 1.73, 0.269], [1.033, -2.96, -0.08]],
 "relaxed_positions": [[-1.143, 0.845, 4.719], [-0.47, 1.022, 2.618], [0.362, 1.172, 0.079], [0.051, -1.355, -1.225], [-2.425, -1.908, -1.475], [1.049, -1.153, -3.573], [-0.742, 2.576, -0.94], [2.346, 1.705, 0.037], [0.971, -2.905, -0.238]],
 "forces": [[0.0077, 0.006, -0.0329], [-0.009, -0.0104, 0.0248], [0.1179, -0.0067, 0.1351], [-0.0012, -0.024, -0.0592], [0.0089, -0.0163, 0.0074], [-0.0032, -0.0171, 0.0168], [-0.0484, 0.0669, -0.0582], [-0.0565, -0.0153, -0.0229], [-0.0162, 0.0167, -0.0109]],
 "work": [[0.0001], [0.0007], [0.0135], [0.0042], [0.0017], [0.0005], [0.0073], [0.0078], [0.0018]]}

Sum of the work: 0.0377 hartree. Energy above the relaxed shape: 0.0373 hartree

**CC#C/C=C(/c1cccs1)C1CC1**

{"atoms": ["C", "C", "C", "C", "C", "C", "C", "C", "C", "S", "C", "C", "C", "H", "H", "H", "H", "H", "H", "H", "H", "H", "H", "H", "H"],
 "positions": [[-6.195, 1.124, -6.138], [-3.841, 1.104, -4.706], [-1.911, 1.071, -3.481], [0.401, 1.096, -2.116], [0.643, 0.44, 0.34], [3.103, 0.609, 1.592], [5.477, 0.872, 0.563], [7.413, 1.058, 2.402], [6.495, 0.928, 4.815], [3.29, 0.556, 4.848], [-1.386, -0.663, 1.686], [-3.3, -2.413, 1.0], [-1.54, -2.912, 3.167], [-5.831, 0.901, -8.149], [-7.201, 2.896, -5.862], [-7.424, -0.41, -5.532], [2.048, 1.744, -3.143], [5.824, 0.904, -1.447], [9.392, 1.262, 1.959], [7.534, 1.009, 6.561], [-2.434, 1.151, 2.969], [-2.856, -3.277, -0.793], [-5.29, -2.204, 1.389], [-2.314, -3.049, 5.049], [0.076, -4.105, 2.809]],
 "relaxed_positions": [[-6.195, 1.124, -6.138], [-3.841, 1.104, -4.706], [-1.911, 1.071, -3.481], [0.401, 1.096, -2.116], [0.643, 0.44, 0.34], [3.103, 0.609, 1.592], [5.477, 0.872, 0.563], [7.413, 1.058, 2.402], [6.495, 0.928, 4.815], [3.29, 0.556, 4.848], [-1.56, -0.361, 1.899], [-3.3, -2.413, 1.0], [-1.54, -2.912, 3.167], [-5.831, 0.901, -8.149], [-7.201, 2.896, -5.862], [-7.424, -0.41, -5.532], [2.048, 1.744, -3.143], [5.824, 0.904, -1.447], [9.392, 1.262, 1.959], [7.534, 1.009, 6.561], [-2.434, 1.151, 2.969], [-2.856, -3.277, -0.793], [-5.29, -2.204, 1.389], [-2.314, -3.049, 5.049], [0.076, -4.105, 2.809]],
 "forces": [[0.0002, -0.0001, 0.0003], [-0.0004, 0.0001, 0.0], [0.0015, -0.0025, 0.0003], [0.0018, 0.004, -0.0047], [0.035, -0.0092, -0.0309], [0.0021, 0.0015, 0.0016], [-0.0005, 0.0007, -0.0006], [-0.0009, -0.0001, 0.0006], [0.0001, -0.0002, -0.0012], [-0.0004, 0.0005, 0.0006], [-0.0653, 0.1378, 0.0878], [-0.015, -0.0381, -0.0312], [0.0172, -0.0457, 0.0086], [0.0001, -0.0001, -0.0003], [-0.0002, 0.0004, 0.0], [-0.0002, -0.0002, 0.0], [-0.0012, 0.0039, 0.0013], [-0.0002, 0.0, 0.0003], [0.0003, 0.0, -0.0001], [0.0002, -0.0001, 0.0004], [0.0301, -0.0448, -0.0343], [-0.0055, -0.0115, 0.0003], [0.0022, 0.0079, -0.0007], [0.003, 0.0078, -0.0002], [-0.0039, -0.012, 0.0021]],
 "work": [[0.0], [0.0], [0.0], [0.0], [0.0], [0.0], [0.0], [0.0], [0.0], [0.0], [0.0358], [0.0], [0.0], [0.0], [0.0], [0.0], [0.0], [0.0], [0.0], [0.0], [0.0], [0.0], [0.0], [0.0], [0.0]]}

Sum of the work: 0.0358 hartree. Energy above the relaxed shape: 0.0408 hartree

**CC#CCC(OC)(OC)C(=O)O**

{"atoms": ["C", "C", "C", "C", "C", "O", "C", "O", "C", "C", "O", "O", "H", "H", "H", "H", "H", "H", "H", "H", "H", "H", "H", "H"],
 "positions": [[4.095, -2.552, 5.726], [3.466, -1.016, 3.593], [2.699, 0.072, 1.786], [2.14, 2.005, -0.24], [-0.645, 1.442, -1.408], [-0.632, -0.817, -3.001], [-0.354, -3.147, -1.631], [-2.248, 1.204, 0.573], [-4.695, 1.242, -0.24], [-1.176, 3.656, -3.26], [-1.038, 5.728, -2.639], [-1.667, 2.883, -5.514], [3.312, -4.582, 5.529], [3.407, -1.819, 7.525], [6.209, -2.854, 5.827], [3.429, 1.607, -1.779], [2.14, 3.77, 0.3], [-1.086, -4.537, -3.102], [-1.186, -3.099, 0.033], [1.797, -3.508, -1.394], [-5.798, 1.118, 1.589], [-5.468, 2.923, -0.962], [-5.151, -0.237, -1.309], [-1.682, 1.139, -5.752]],
 "relaxed_positions": [[4.099, -2.644, 5.733], [3.402, -1.081, 3.571], [2.795, 0.21, 1.795], [2.112, 1.838, -0.326], [-0.513, 1.35, -1.438], [-0.664, -0.836, -2.963], [-0.26, -3.199, -1.737], [-2.205, 1.28, 0.563], [-4.795, 1.238, -0.156], [-1.142, 3.57, -3.254], [-1.143, 5.717, -2.54], [-1.691, 2.918, -5.628], [3.261, -4.517, 5.578], [3.444, -1.793, 7.486], [6.141, -2.864, 5.847], [3.489, 1.653, -1.85], [2.121, 3.804, 0.286], [-1.025, -4.628, -2.995], [-1.24, -3.254, 0.07], [1.745, -3.532, -1.431], [-5.862, 1.028, 1.58], [-5.334, 3.003, -1.076], [-5.194, -0.349, -1.409], [-1.543, 1.092, -5.714]],
 "forces": [[0.0211, -0.0513, 0.0115], [0.0004, -0.0177, 0.0212], [-0.0094, 0.0588, -0.0412], [-0.0352, -0.1396, -0.0327], [0.0629, -0.0093, -0.0063], [-0.0048, 0.0193, 0.0237], [0.0779, -0.017, -0.1166], [0.0225, 0.0147, -0.0011], [-0.047, 0.0275, 0.0969], [0.0021, -0.1024, 0.016], [0.0034, 0.0972, 0.0256], [-0.0152, 0.0439, -0.0549], [0.0084, 0.0329, 0.0012], [0.0022, 0.0019, -0.0035], [-0.0225, 0.0067, 0.0028], [0.0043, 0.0077, -0.0039], [0.0049, 0.0915, 0.0346], [0.006, 0.0103, 0.0311], [-0.0447, -0.0021, 0.076], [-0.0375, 0.0021, -0.0006], [0.0067, -0.0068, -0.0199], [0.0066, 0.0303, -0.0205], [-0.017, -0.0618, -0.0479], [0.0037, -0.0366, 0.0085]],
 "work": [[0.0024], [0.0003], [0.0034], [0.0136], [0.0047], [0.0003], [0.0103], [0.001], [0.0064], [0.0045], [0.0006], [0.0041], [0.0009], [0.0001], [0.0008], [0.0004], [0.0013], [0.0014], [0.0028], [0.001], [0.0002], [0.0028], [0.0062], [0.0013]]}

Sum of the work: 0.0707 hartree. Energy above the relaxed shape: 0.0691 hartree

**C=CCS/C=C/C(F)(F)F**

{"atoms": ["C", "C", "C", "S", "C", "C", "C", "F", "F", "F", "H", "H", "H", "H", "H", "H", "H"],
 "positions": [[-4.283, 1.679, 2.527], [-4.178, 1.031, 0.088], [-2.607, 2.528, -1.489], [-0.517, 0.765, -3.379], [1.244, -0.423, -0.978], [3.157, -1.608, -0.953], [4.81, -3.039, 0.643], [7.524, -2.304, 1.112], [3.874, -2.624, 2.952], [5.22, -5.555, 0.197], [-3.065, 2.588, 3.455], [-5.408, 0.493, 3.578], [-5.484, -0.196, -0.971], [-3.732, 3.578, -3.062], [-1.336, 4.286, -0.998], [0.802, -0.51, 0.932], [4.139, -1.794, -3.325]],
 "relaxed_positions": [[-4.151, 1.553, 2.553], [-4.239, 1.345, 0.045], [-2.578, 2.817, -1.686], [-0.454, 0.807, -3.497], [1.292, -0.52, -1.053], [3.444, -1.78, -1.418], [4.834, -2.987, 0.705], [7.218, -2.136, 0.849], [3.756, -2.572, 2.952], [4.991, -5.502, 0.406], [-2.864, 2.858, 3.463], [-5.37, 0.443, 3.756], [-5.525, 0.017, -0.835], [-3.675, 3.786, -3.136], [-1.477, 4.22, -0.664], [0.497, -0.336, 0.823], [4.3, -2.016, -3.258]],
 "forces": [[-0.0816, -0.0996, -0.0807], [-0.0186, 0.0235, 0.0214], [0.0273, 0.092, -0.0793], [0.0112, -0.0143, -0.018], [-0.1508, 0.0828, 0.0338], [0.2591, -0.1237, -0.191], [0.0688, -0.0104, 0.071], [-0.063, 0.0023, -0.0316], [-0.0028, -0.0216, 0.0181], [-0.0272, 0.036, -0.002], [0.0964, 0.0853, 0.0621], [-0.0318, -0.018, 0.0305], [0.0072, 0.0015, 0.0163], [0.0079, -0.0213, 0.0236], [-0.0311, -0.0375, 0.0205], [-0.0496, 0.0233, 0.0392], [-0.0215, -0.0002, 0.0661]],
 "work": [[-0.0002], [0.0038], [0.0215], [0.0011], [-0.0089], [0.0922], [0.0028], [0.014], [-0.0004], [0.0039], [0.0215], [0.0026], [0.0011], [-0.0029], [0.0069], [0.0075], [0.0005]]}

Sum of the work: 0.1669 hartree. Energy above the relaxed shape: 0.1754 hartree